Distorted molecules, computed positions (nm) and forces (kJ/mol/nm, ±9). Atoms in the order of the SMILES, hydrogens last

**CO[C@](O)(CP(C)C)C(F)(F)F**

Energy above the relaxed shape: 470.6 kJ/mol

24
positions, forces
C -0.0050 0.2622 -0.1166 -2312 2673 3052
O 0.0282 0.1395 -0.0627 -1379 -1922 -2041
C -0.0718 0.0311 -0.0966 1196 2927 8907
O -0.2002 0.0695 -0.0338 1414 -520 -2352
C -0.0060 -0.0774 -0.0053 -3156 -3239 -2950
P 0.0070 -0.0604 0.1783 -1004 848 -1516
C 0.1731 0.0046 0.1750 2287 -6256 5222
C 0.0198 -0.2357 0.2224 17387 8279 2759
C -0.0843 0.0017 -0.2338 -1466 -154 -4587
F -0.1516 0.1072 -0.3040 2019 -2135 1099
F 0.0420 -0.0241 -0.2892 -2906 498 592
F -0.1689 -0.1047 -0.2468 1504 824 -460
H -0.0032 0.2859 -0.2166 1157 -541 -2627
H -0.1179 0.2878 -0.1006 1743 -384 553
H 0.0590 0.3334 -0.0603 -608 -169 -464
H -0.1856 0.0587 0.0604 214 -62 248
H 0.0819 -0.1086 -0.0630 311 -56 719
H -0.0847 -0.1677 -0.0245 1728 1495 612
H 0.2541 -0.0710 0.1308 -1697 1339 894
H 0.1797 0.0879 0.1242 224 4418 -1952
H 0.1919 0.0078 0.2966 273 587 -2958
H 0.0574 -0.2407 0.3292 -641 112 -1001
H -0.0525 -0.2763 0.2139 -15840 -8748 -1776
H 0.1010 -0.2851 0.1657 -446 187 24

**CC(=O)C/C=C\OO**

Energy above the relaxed shape: 1025.7 kJ/mol

16
positions, forces
C 0.1896 0.1441 0.0557 -3787 4469 -12865
C 0.0678 0.0610 0.0010 5075 1991 -7347
O 0.0810 0.0436 -0.1464 -1812 448 8287
C -0.0239 0.0181 0.1065 -1615 -1126 -824
C -0.1467 -0.0361 0.0341 -3026 6237 5751
C -0.1703 -0.1424 -0.0248 -2923 -4149 -5730
O -0.0631 -0.2130 -0.0477 3822 -2089 -1772
O -0.0379 -0.1907 -0.1914 -33911 -35029 8896
H 0.2205 0.1097 0.1311 4362 -4327 10403
H 0.2718 0.1705 -0.0248 -1388 -1590 1331
H 0.1568 0.2459 0.0602 -752 629 969
H 0.0364 -0.0700 0.1489 -942 1336 227
H -0.0586 0.1055 0.1782 1270 -1914 -1252
H -0.2461 0.0076 0.0622 1070 616 -228
H -0.2590 -0.1727 -0.1006 1493 879 2441
H 0.0077 -0.1449 -0.2063 33061 33617 -8287